## Conformers, calculated (isolated molecules, atoms numbered as in the SMILES, hydrogens last, machine-learned potential, ±0.1 kcal/mol)

### CN(C)[C@H]1[C@@H](N)N[C@]2(N)C[C@H]12

conformer	shape	ΔE (kcal/mol)
1	C1-N2-C4-C5 161°; C4-C5-N6-H20 -84°; N7-C8-N9-H23 -73°	0.00
2	C1-N2-C4-C5 59°; C4-C5-N6-H20 25°; N7-C8-N9-H23 -69°	1.25
3	C1-N2-C4-C5 -76°; C4-C5-N6-H20 166°; N7-C8-N9-H23 -61°	2.89
4	C1-N2-C4-C5 -90°; C4-C5-N6-H20 176°; N7-C8-N9-H23 -67°	3.40

### CN(C)[C@H]1[C@@H](N)NC[C@H]1NN

conformer	shape	ΔE (kcal/mol)
1	C1-N2-C4-C5 49°; C4-C5-N6-H20 165°; C8-C9-N10-N11 -77°; C9-N10-N11-H27 157°	0.00
2	C1-N2-C4-C5 47°; C4-C5-N6-H20 176°; C8-C9-N10-N11 68°; C9-N10-N11-H27 -158°	0.06
3	C1-N2-C4-C5 172°; C4-C5-N6-H20 165°; C8-C9-N10-N11 -87°; C9-N10-N11-H27 -178°; hydrogen bond N10-H···N2 2.25 Å	2.19
4	C1-N2-C4-C5 169°; C4-C5-N6-H20 -179°; C8-C9-N10-N11 -173°; C9-N10-N11-H27 -69°; hydrogen bond N11-H···N2 2.14 Å	2.86
5	C1-N2-C4-C5 55°; C4-C5-N6-H20 42°; C8-C9-N10-N11 -173°; C9-N10-N11-H27 178°; hydrogen bond N11-H···N2 2.22 Å	2.97

### CN(C)[C@@H]1[C@H](NN)CN[C@H]1N

conformer	shape	ΔE (kcal/mol)
1	C1-N2-C4-C5 -142°; C4-C5-N6-N7 174°; C5-N6-N7-H21 161°; N9-C10-N11-H27 46°	0.00
2	C1-N2-C4-C5 66°; C4-C5-N6-N7 69°; C5-N6-N7-H21 -76°; N9-C10-N11-H27 -68°	0.27
3	C1-N2-C4-C5 -143°; C4-C5-N6-N7 170°; C5-N6-N7-H21 84°; N9-C10-N11-H27 63°	0.41
4	C1-N2-C4-C5 -142°; C4-C5-N6-N7 174°; C5-N6-N7-H21 159°; N9-C10-N11-H27 62°	0.71
5	C1-N2-C4-C5 88°; C4-C5-N6-N7 85°; C5-N6-N7-H21 -164°; N9-C10-N11-H27 -71°; hydrogen bond N7-H···N2 2.16 Å	1.56

### CN(C)[C@H]1[C@H](NC(=O)c2cccnn2)CC[C@@H]1N(C)C1CCCC1

conformer	shape	ΔE (kcal/mol)
1	C1-N2-C4-C5 70°; C4-C5-N6-C7 91°; C5-N6-C7-O8 3°; N6-C7-C9-C10 -176°; C16-C17-N18-C19 -57°	0.00
2	C1-N2-C4-C5 -162°; C4-C5-N6-C7 99°; C5-N6-C7-O8 10°; N6-C7-C9-C10 -173°; C16-C17-N18-C19 172°; hydrogen bond N6-H···N18 2.29 Å	1.08
3	C1-N2-C4-C5 156°; C4-C5-N6-C7 -179°; C5-N6-C7-O8 8°; N6-C7-C9-C10 -177°; C16-C17-N18-C19 81°	1.51
4	C1-N2-C4-C5 -51°; C4-C5-N6-C7 71°; C5-N6-C7-O8 5°; N6-C7-C9-C10 -178°; C16-C17-N18-C19 -67°	1.56
5	C1-N2-C4-C5 168°; C4-C5-N6-C7 170°; C5-N6-C7-O8 1°; N6-C7-C9-C10 179°; C16-C17-N18-C19 -76°	3.78

### CN(C)[C@@H]1[C@H](NC(=O)c2cccnn2)CC[C@H]1N(C)C1CCCC1

conformer	shape	ΔE (kcal/mol)
1	C1-N2-C4-C5 178°; C4-C5-N6-C7 173°; C5-N6-C7-O8 5°; N6-C7-C9-C10 -178°; C16-C17-N18-C19 52°	0.00
2	C1-N2-C4-C5 -60°; C4-C5-N6-C7 173°; C5-N6-C7-O8 6°; N6-C7-C9-C10 -177°; C16-C17-N18-C19 46°	1.31
3	C1-N2-C4-C5 179°; C4-C5-N6-C7 174°; C5-N6-C7-O8 5°; N6-C7-C9-C10 -178°; C16-C17-N18-C19 47°	1.33
4	C1-N2-C4-C5 -167°; C4-C5-N6-C7 164°; C5-N6-C7-O8 5°; N6-C7-C9-C10 179°; C16-C17-N18-C19 -80°	3.23
5	C1-N2-C4-C5 -161°; C4-C5-N6-C7 169°; C5-N6-C7-O8 3°; N6-C7-C9-C10 179°; C16-C17-N18-C19 -165°	5.55

### CN(C)[C@H]1[C@H](NCC(F)F)N[C@H](CNc2nnns2)[C@H]2CCC[C@H]21

conformer	shape	ΔE (kcal/mol)
1	C1-N2-C4-C5 -63°; C4-C5-N6-C7 160°; C5-N6-C7-C8 173°; N6-C7-C8-F9 63°; N11-C12-C13-N14 55°; N2 on C4 equatorial; N6 on C5 equatorial; C13 on C12 equatorial; C21 on C20 equatorial; C23 on C24 axial; hydrogen bond N6-H···N2 2.23 Å	0.00
2	C1-N2-C4-C5 -63°; C4-C5-N6-C7 162°; C5-N6-C7-C8 172°; N6-C7-C8-F9 -62°; N11-C12-C13-N14 62°; N2 on C4 equatorial; N6 on C5 equatorial; C13 on C12 equatorial; C21 on C20 equatorial; C23 on C24 axial; hydrogen bond N6-H···N2 2.26 Å	1.59
3	C1-N2-C4-C5 173°; C4-C5-N6-C7 155°; C5-N6-C7-C8 77°; N6-C7-C8-F9 59°; N11-C12-C13-N14 62°; N2 on C4 equatorial; N6 on C5 equatorial; C13 on C12 equatorial; C21 on C20 equatorial; C23 on C24 axial; hydrogen bond N6-H···N2 2.23 Å	2.92
4	C1-N2-C4-C5 -172°; C4-C5-N6-C7 -67°; C5-N6-C7-C8 176°; N6-C7-C8-F9 63°; N11-C12-C13-N14 55°; N2 on C4 equatorial; N6 on C5 equatorial; C13 on C12 equatorial; C21 on C20 equatorial; C23 on C24 axial	6.66